Computed isomers (gas phase, 298.15 K, from a machine-learned potential, ±0.013 eV)

**C10H20NO4P**

isomer,ΔH relative to the lowest isomer listed (eV)
COP(=O)(OC)[C@@H]1CCC[C@H](NC(C)=O)C1,0.000
COP(=O)(OC)[C@@H]1CCC[C@@H](NC(C)=O)C1,0.023

**C4H9NOSSi**

isomer,ΔH relative to the lowest isomer listed (eV)
CS[C@@](O)(C#N)C[SiH3],0.000
C[S@@](=O)/C=C/C=N/[SiH3],0.841
C[S@@](=O)/N=C/C=C/[SiH3],0.979

**C11H16ClNO5Si**

isomer,ΔH relative to the lowest isomer listed (eV)
CC(=O)N[C@@]1(C(=O)O)[C@H](Cl)[C@@]1(C=O)[Si](C)(C)CC=O,0.000
CC(=O)N[C@@]1(C(=O)O)[C@@H](Cl)[C@@]1(C=O)[Si](C)(C)CC=O,0.046
CC(=O)N[C@@]1(C(=O)O)[C@@H](Cl)[C@]1(C=O)[Si](C)(C)CC=O,0.065
CC(=O)N[C@@]1(C(=O)O)[C@H](Cl)[C@]1(C=O)[Si](C)(C)CC=O,0.127